Conformers (computed, gas phase, atoms numbered as in the SMILES, hydrogens last, ±0.4 kJ/mol)

CC(C)(C)COC(=O)[C@@H](N)C(C)(C)C

conformer	shape	relative energy (kJ/mol)
1	C1-C2-C5-O6 -61°; C2-C5-O6-C7 -177°; C5-O6-C7-O8 -4°; O6-C7-C9-N10 141°; C7-C9-N10-H27 -73°	0.0
2	C1-C2-C5-O6 66°; C2-C5-O6-C7 -103°; C5-O6-C7-O8 4°; O6-C7-C9-N10 144°; C7-C9-N10-H27 -74°	4.3
3	C1-C2-C5-O6 180°; C2-C5-O6-C7 -177°; C5-O6-C7-O8 -2°; O6-C7-C9-N10 137°; C7-C9-N10-H27 169°	4.7
4	C1-C2-C5-O6 62°; C2-C5-O6-C7 -176°; C5-O6-C7-O8 1°; O6-C7-C9-N10 -41°; C7-C9-N10-H27 50°	5.8

CC(=O)/C(=C/c1ccc([N+](=O)[O-])cc1)C1CC1

conformer	shape	relative energy (kJ/mol)
1	C1-C2-C4-C5 163°; C4-C5-C6-C7 33°; C8-C9-N10-O11 -179°; C2-C4-C15-C16 -134°	0.0
2	C1-C2-C4-C5 8°; C4-C5-C6-C7 148°; C8-C9-N10-O11 -1°; C2-C4-C15-C16 138°	0.2